## Electron affinities of radicals, calculated (gas phase, 298.15 K, machine-learned potential, ±2 kJ/mol)

radical	anion	electron affinity (kJ/mol)
CN(CC[O])C(=O)C[N+](=O)[O-]	CN(CC[O-])C(=O)C[N+](=O)[O-]	277